# Electron affinities of radicals (calculated, isolated molecules, 298.15 K, ±0.5 kcal/mol)

radical: anion, electron affinity (kcal/mol)
- CC(C)(C)C[C](C=O)CCO: CC(C)(C)C[C-](C=O)CCO, 51.5
- CC(C)(C)CC(C=O)CC[O]: CC(C)(C)CC(C=O)CC[O-], 55.5